**Computed isomers (gas phase, 298.15 K)**

**C9H10N7O4PS2 (±0.3 kcal/mol)**

isomer: ΔH relative to the lowest isomer listed (kcal/mol)
CP(C)N(C(=O)[C@H]1Oc2nnoc2[C@@]1(S)/C=N\O)c1nnsn1: 0.0
CP(C)N(C(=O)[C@H]1Oc2nnoc2[C@]1(S)/C=N\O)c1nnsn1: 1.2
CP(C)N(C(=O)[C@H]1Oc2nnoc2[C@]1(S)/C=N/O)c1nnsn1: 1.3
CP(C)N(C(=O)[C@H]1Oc2nnoc2[C@@]1(S)/C=N/O)c1nnsn1: 1.6

**C7H11NO3 (±0.2 kcal/mol)**

CC(=O)C/C(O)=C/C(=O)CN: 0.0
CC(=O)C/C(O)=C\C(=O)CN: 5.4

**C9H15NO3 (±0.6 kcal/mol)**

CC(C)(C)C(=O)/C=C\[C@H](O)C(N)=O: 0.0
C=C(C)CC(=O)C[C@H](O)NC(C)=O: 3.5